# Computed geometry (isolated molecules, Å, at the energy minimum)

## C[C@H]1CCCC[C@@H]1C=O, C8H14O

23
C[C@H]1CCCC[C@@H]1C=O
C -1.427 0.603 -0.615
C -1.766 -0.801 1.380
H 1.246 -2.240 0.898
C 0.886 1.330 -1.261
H 0.823 2.228 -0.639
C -0.843 -0.541 0.223
H -0.932 1.808 -2.330
H 2.454 0.457 -0.054
H 1.604 -0.689 -1.076
H 0.473 0.675 1.390
H -1.826 0.026 2.116
H -0.433 0.130 -2.459
C 0.563 -0.198 0.732
C 1.163 -1.351 1.525
C -0.505 0.975 -1.770
H -0.801 -1.454 -0.377
C 1.467 0.189 -0.436
H 2.161 -1.096 1.881
H -2.412 0.316 -0.987
O -2.426 -1.800 1.535
H 0.554 -1.613 2.391
H -1.570 1.478 0.028
H 1.547 1.568 -2.095

Rotational constants (GHz): 2.395, 1.309, 0.913

## C#CCC(=O)c1cccc(N)c1, C10H9NO

21
C#CCC(=O)c1cccc(N)c1
H 2.443 -1.527 -0.885
H -2.003 -0.513 3.118
H -1.701 1.134 -1.213
C -1.415 0.092 1.180
C 0.042 -0.049 3.188
H 0.470 1.218 -4.092
H 1.825 0.868 4.244
C -0.787 0.557 -1.159
C 0.701 -0.829 0.151
C 0.046 0.437 -2.268
C 1.214 -0.326 -2.153
N -0.307 1.009 -3.489
H -0.946 -1.679 2.313
H 1.866 -0.431 -3.011
O -2.426 0.752 1.075
H -0.939 1.788 -3.416
C 1.534 -0.947 -0.956
C -1.114 -0.617 2.501
C 0.991 0.439 3.747
C -0.465 -0.071 0.043
H 0.972 -1.303 1.081

Rotational constants (GHz): 1.788, 0.599, 0.486